Calculated deprotonation enthalpies (gas phase, 298.15 K, ±0.02 eV)

CSc1ccc(N)o1

| ion formed | atom | deprotonation enthalpy (eV) |
| --- | --- | --- |
| CSc1ccc([NH-])o1 | N | 15.452 |

CSc1ccc(NC(C)=O)o1

| ion formed | atom | deprotonation enthalpy (eV) |
| --- | --- | --- |
| CSc1ccc([N-]C(C)=O)o1 | N | 14.743 |
| [CH2-]C(=O)Nc1ccc(SC)o1 | C | 15.759 |

CSc1ccc(N[N+](=O)[O-])o1

| ion formed | atom | deprotonation enthalpy (eV) |
| --- | --- | --- |
| CSc1ccc([N-][N+](=O)[O-])o1 | N | 14.278 |

CSc1ccc(O)o1

| ion formed | atom | deprotonation enthalpy (eV) |
| --- | --- | --- |
| CSc1ccc([O-])o1 | O | 14.419 |